Calculated electron affinities of radicals (isolated molecules, 298.15 K, from a machine-learned potential, ±2 kJ/mol):

radical: anion, electron affinity (kJ/mol)
[NH]c1ccc(C(CO)CO)cc1: [NH-]c1ccc(C(CO)CO)cc1, 196.5
Nc1ccc(C(C[O])CO)cc1: Nc1ccc(C(C[O-])CO)cc1, 260.9